## Vibrations (computed, isolated molecules, harmonic)

### C=C[C@@H](N)OC/C=C\[S@@](C)=O, C7H13NO2S

Frequencies (harmonic, cm-1): 20, 55, 63, 78, 118, 169, 195, 230, 266, 302, 319, 320, 356, 415, 436, 478, 521, 588, 618, 675, 695, 701, 735, 817, 902, 946, 957, 959, 968, 978, 1004, 1024, 1052, 1064, 1099, 1115, 1169, 1243, 1258, 1304, 1316, 1331, 1356, 1369, 1414, 1429, 1453, 1465, 1469, 1511, 1664, 1669, 1702, 3008, 3028, 3044, 3114, 3142, 3153, 3155, 3160, 3162, 3184, 3251, 3496, 3599
Zero-point energy: 5.385 eV
Entropy at 298.15 K (vibrations below 60 cm^-1 counted as 60): 472.4 J/(mol K)
Rotational constants (GHz): 2.233, 0.457, 0.419

### C=C[C@@H](N)OC/C=C\[S@](C)=O, C7H13NO2S

Frequencies (harmonic, cm-1): 23, 28, 67, 91, 103, 160, 181, 221, 232, 283, 297, 315, 339, 360, 400, 416, 447, 539, 632, 671, 706, 714, 788, 852, 901, 952, 953, 956, 974, 975, 1006, 1014, 1047, 1070, 1098, 1119, 1198, 1209, 1268, 1279, 1317, 1319, 1349, 1364, 1410, 1433, 1461, 1471, 1479, 1513, 1667, 1679, 1701, 2990, 3019, 3024, 3047, 3143, 3150, 3150, 3158, 3170, 3173, 3240, 3511, 3602
Zero-point energy: 5.358 eV
Entropy at 298.15 K (vibrations below 60 cm^-1 counted as 60): 478.4 J/(mol K)
Rotational constants (GHz): 1.407, 0.580, 0.543

### C=C[C@@H](N)OC/C=C/[Si](C)(C)C, C9H19NOSi

Frequencies (harmonic, cm-1): 16, 24, 65, 73, 118, 126, 147, 150, 170, 175, 186, 190, 206, 227, 264, 292, 300, 314, 339, 387, 487, 540, 611, 646, 675, 696, 698, 709, 717, 742, 788, 798, 854, 861, 864, 884, 895, 961, 971, 1006, 1018, 1024, 1045, 1125, 1147, 1157, 1226, 1251, 1273, 1286, 1286, 1293, 1311, 1334, 1376, 1419, 1432, 1453, 1458, 1461, 1462, 1470, 1471, 1479, 1507, 1666, 1671, 1693, 2972, 2994, 3007, 3026, 3026, 3027, 3107, 3108, 3110, 3111, 3113, 3114, 3125, 3133, 3149, 3176, 3244, 3508, 3599
Zero-point energy: 7.229 eV
Entropy at 298.15 K (vibrations below 60 cm^-1 counted as 60): 544.3 J/(mol K)
Rotational constants (GHz): 1.495, 0.304, 0.297

### C=C[C@@H](N)OC/C=C\[Si](C)(C)C, C9H19NOSi

Frequencies (harmonic, cm-1): 20, 36, 40, 87, 105, 127, 138, 150, 158, 170, 179, 208, 217, 220, 246, 279, 292, 347, 373, 414, 442, 513, 577, 620, 679, 688, 700, 703, 707, 729, 782, 782, 859, 864, 867, 880, 899, 948, 987, 1011, 1015, 1032, 1066, 1071, 1104, 1195, 1229, 1273, 1280, 1288, 1290, 1297, 1318, 1345, 1379, 1410, 1427, 1457, 1460, 1460, 1469, 1471, 1477, 1478, 1520, 1659, 1670, 1700, 2965, 3010, 3025, 3025, 3026, 3059, 3104, 3106, 3107, 3109, 3111, 3113, 3116, 3140, 3141, 3152, 3236, 3506, 3593
Zero-point energy: 7.224 eV
Entropy at 298.15 K (vibrations below 60 cm^-1 counted as 60): 544.6 J/(mol K)
Rotational constants (GHz): 1.370, 0.391, 0.350

### C=C[C@@H](N)OC/C=C/c1ccc(C#N)cc1, C13H14N2O

Frequencies (harmonic, cm-1): 17, 23, 44, 58, 81, 120, 122, 145, 184, 211, 221, 287, 290, 329, 353, 379, 407, 430, 455, 468, 547, 552, 560, 615, 657, 717, 724, 760, 797, 841, 849, 865, 881, 902, 951, 972, 979, 989, 998, 1011, 1030, 1038, 1041, 1070, 1128, 1152, 1196, 1197, 1225, 1231, 1268, 1274, 1296, 1318, 1327, 1328, 1349, 1357, 1410, 1429, 1442, 1478, 1511, 1547, 1604, 1657, 1669, 1701, 1712, 2278, 2964, 3007, 3017, 3143, 3155, 3159, 3181, 3186, 3194, 3209, 3211, 3239, 3510, 3598
Zero-point energy: 6.623 eV
Entropy at 298.15 K (vibrations below 60 cm^-1 counted as 60): 533.6 J/(mol K)
Rotational constants (GHz): 2.057, 0.155, 0.146